**Enthalpies of homolysis, computed (gas phase, 298.15 K, ±2 kJ/mol)**

**Nc1cccc2ccc(F)cc12**

bond  radicals formed              enthalpy of homolysis (kJ/mol)
C-N   [NH2] + Fc1ccc2ccc[c]c2c1    435.7
C-F   Nc1cccc2cc[c]cc12 + [F]      529.6
N-H   [NH]c1cccc2ccc(F)cc12 + [H]  362.8
C-H   Nc1[c]ccc2ccc(F)cc12 + [H]   474.5
C-H   Nc1c[c]cc2ccc(F)cc12 + [H]   471.9
C-H   Nc1cc[c]c2ccc(F)cc12 + [H]   477.0
C-H   Nc1cccc2[c]cc(F)cc12 + [H]   474.4
C-H   Nc1cccc2c[c]c(F)cc12 + [H]   481.8
C-H   Nc1cccc2ccc(F)[c]c12 + [H]   478.1

**Nc1cccc2ccc(O)cc12**

bond  radicals formed              enthalpy of homolysis (kJ/mol)
C-N   [NH2] + Oc1ccc2ccc[c]c2c1    433.6
C-O   Nc1cccc2cc[c]cc12 + [OH]     466.7
N-H   [NH]c1cccc2ccc(O)cc12 + [H]  357.8
C-H   Nc1[c]ccc2ccc(O)cc12 + [H]   473.7
C-H   Nc1c[c]cc2ccc(O)cc12 + [H]   472.0
C-H   Nc1cc[c]c2ccc(O)cc12 + [H]   476.3
C-H   Nc1cccc2[c]cc(O)cc12 + [H]   473.4
C-H   Nc1cccc2c[c]c(O)cc12 + [H]   474.5
O-H   Nc1cccc2ccc([O])cc12 + [H]   346.4
C-H   Nc1cccc2ccc(O)[c]c12 + [H]   471.0

**Nc1cccc2ccc([N+](=O)[O-])cc12**

bond  radicals formed                         enthalpy of homolysis (kJ/mol)
C-N   [NH2] + O=[N+]([O-])c1ccc2ccc[c]c2c1    439.9
N-H   [NH]c1cccc2ccc([N+](=O)[O-])cc12 + [H]  368.7
C-H   Nc1[c]ccc2ccc([N+](=O)[O-])cc12 + [H]   475.9
C-H   Nc1c[c]cc2ccc([N+](=O)[O-])cc12 + [H]   471.7
C-H   Nc1cc[c]c2ccc([N+](=O)[O-])cc12 + [H]   478.7
C-H   Nc1cccc2[c]cc([N+](=O)[O-])cc12 + [H]   475.6
C-H   Nc1cccc2c[c]c([N+](=O)[O-])cc12 + [H]   483.9
C-H   Nc1cccc2ccc([N+](=O)[O-])[c]c12 + [H]   476.7
C-N   Nc1cccc2cc[c]cc12 + O=[N+][O-]          312.0

**O=C(O)c1ccc2cccc(Br)c2c1**

bond  radicals formed                   enthalpy of homolysis (kJ/mol)
C-O   O=[C]c1ccc2cccc(Br)c2c1 + [OH]    458.3
C-C   O=[C]O + Brc1cccc2cc[c]cc12       447.8
C-Br  O=C(O)c1ccc2ccc[c]c2c1 + [Br]     343.7
O-H   [O]C(=O)c1ccc2cccc(Br)c2c1 + [H]  459.5
C-H   O=C(O)c1[c]cc2cccc(Br)c2c1 + [H]  479.5
C-H   O=C(O)c1c[c]c2cccc(Br)c2c1 + [H]  474.9
C-H   O=C(O)c1ccc2[c]ccc(Br)c2c1 + [H]  476.3
C-H   O=C(O)c1ccc2c[c]cc(Br)c2c1 + [H]  472.9
C-H   O=C(O)c1ccc2cc[c]c(Br)c2c1 + [H]  477.1
C-H   O=C(O)c1[c]c2c(Br)cccc2cc1 + [H]  478.5

**O=C(O)c1ccc2cccc(C(=O)O)c2c1**

bond  radicals formed                       enthalpy of homolysis (kJ/mol)
C-O   O=[C]c1ccc2cccc(C(=O)O)c2c1 + [OH]    457.5
C-C   O=[C]O + O=C(O)c1cccc2cc[c]cc12       445.4
C-C   O=C(O)c1ccc2ccc[c]c2c1 + O=[C]O       436.0
C-O   O=[C]c1cccc2ccc(C(=O)O)cc12 + [OH]    449.7
O-H   [O]C(=O)c1ccc2cccc(C(=O)O)c2c1 + [H]  458.6
C-H   O=C(O)c1[c]cc2cccc(C(=O)O)c2c1 + [H]  480.1
C-H   O=C(O)c1c[c]c2cccc(C(=O)O)c2c1 + [H]  474.5
C-H   O=C(O)c1ccc2[c]ccc(C(=O)O)c2c1 + [H]  473.8
C-H   O=C(O)c1ccc2c[c]cc(C(=O)O)c2c1 + [H]  474.1
C-H   O=C(O)c1ccc2cc[c]c(C(=O)O)c2c1 + [H]  473.8
O-H   [O]C(=O)c1cccc2ccc(C(=O)O)cc12 + [H]  454.6
C-H   O=C(O)c1[c]c2c(C(=O)O)cccc2cc1 + [H]  474.5

**O=C(O)c1ccc2cccc(C(F)(F)F)c2c1**

bond  radicals formed                         enthalpy of homolysis (kJ/mol)
C-O   O=[C]c1ccc2cccc(C(F)(F)F)c2c1 + [OH]    458.6
C-C   O=[C]O + FC(F)(F)c1cccc2cc[c]cc12       446.7
C-C   O=C(O)c1ccc2ccc[c]c2c1 + F[C](F)F       457.4
C-F   O=C(O)c1ccc2cccc([C](F)F)c2c1 + [F]     492.1
O-H   [O]C(=O)c1ccc2cccc(C(F)(F)F)c2c1 + [H]  460.4
C-H   O=C(O)c1[c]cc2cccc(C(F)(F)F)c2c1 + [H]  479.9
C-H   O=C(O)c1c[c]c2cccc(C(F)(F)F)c2c1 + [H]  475.3
C-H   O=C(O)c1ccc2[c]ccc(C(F)(F)F)c2c1 + [H]  475.1
C-H   O=C(O)c1ccc2c[c]cc(C(F)(F)F)c2c1 + [H]  475.1
C-H   O=C(O)c1ccc2cc[c]c(C(F)(F)F)c2c1 + [H]  477.4
C-H   O=C(O)c1[c]c2c(C(F)(F)F)cccc2cc1 + [H]  477.5